**Heats of reaction, calculated (isolated molecules, 298.15 K, from a machine-learned potential, ±3 kJ/mol)**

reaction,type,ΔH (kJ/mol)
C#CCC=NCS(C)(=O)=O + chlorine (ClCl) ⇌ C#CCC=NCS(=O)(=O)CCl + hydrogen chloride (Cl),chlorination of a saturated carbon,-95.5
OCc1ccc(Cc2ccccc2)s1 + methane (C) ⇌ methanol (CO) + Cc1ccc(Cc2ccccc2)s1,exchange of groups with methane,20.1
O=C(OCS)c1cc(Cl)n(C(F)(F)F)c1CCO + chlorine (ClCl) ⇌ O=C(OCS)c1cc(Cl)n(C(F)(F)F)c1C(Cl)CO + hydrogen chloride (Cl),chlorination of a saturated carbon,-91.2